**Geometry (computed, gas phase, Å, at the energy minimum)**

37
C11H23N3
H 1.0575 -1.1064 0.0514
N -0.3867 -1.0437 3.4987
H -2.0979 -1.9903 -2.2097
C -1.2468 1.0203 -1.1741
H 1.3366 2.5937 2.7057
H -0.2792 1.0207 3.6441
H -0.8283 -2.8676 -3.0724
H 3.0302 -0.4630 1.3554
H -2.1712 -2.1664 -3.9755
H -3.0036 0.1135 -2.0045
H 1.8945 -1.6308 2.0311
H -2.2621 0.1588 -4.3667
H -1.7679 1.2029 -0.2351
C -1.5035 -2.0146 -3.1289
H 1.0168 0.1511 4.4440
C 0.4090 -0.2380 0.0716
H -0.8857 1.1695 -3.9359
C 0.2117 -0.5528 -2.2911
C 1.3266 0.4550 2.3290
H -2.7655 1.7873 -2.4875
H 0.2115 -1.8563 3.5597
C -1.5451 0.3754 -3.5750
H -0.8717 -1.1077 2.6117
C 2.0508 1.7753 2.6012
H -0.6034 1.8940 -1.3697
H 2.6325 1.7136 3.5226
C 0.4718 0.6212 1.0996
H 0.8091 -1.4455 -2.1065
H -0.1625 1.5015 1.1030
N -0.4392 -0.1779 -1.0308
H 2.9590 -0.7191 3.1009
N -0.7200 -0.8094 -3.3559
C 0.4053 0.1753 3.5386
H 0.8821 0.2551 -2.6185
C 2.3585 -0.6576 2.1919
C -2.2508 0.8428 -2.3052
H 2.7275 2.0202 1.7827

Structure: CN1CCCN(/C=C/C(C)(C)CN)C1